Proton affinities of O=CC(O)C(O)Cc1ccccc1 (calculated, isolated molecules, 298.15 K, ±0.02 eV)

ion formed	atom	proton affinity (eV)
OC(C=[OH+])C(O)Cc1ccccc1	O	8.731
O=CC(O)C([OH2+])Cc1ccccc1	O	8.599
O=CC([OH2+])C(O)Cc1ccccc1	O	8.509